## Computed effects of one substituent (gas phase, 298.15 K, machine-learned potential, ±0.5 kcal/mol)

### Bond dissociation enthalpy

substituent,molecule,product,bond dissociation enthalpy (kcal/mol)
dimethylamino,COc1cncc(N(C)C)c1,COc1cn[c]c(N(C)C)c1 + [H],104.9
tert-butyl,COc1cncc(C(C)(C)C)c1,COc1cn[c]c(C(C)(C)C)c1 + [H],106.0
acetamido,COc1cncc(NC(C)=O)c1,COc1cn[c]c(NC(C)=O)c1 + [H],107.2
phenyl,COc1cncc(-c2ccccc2)c1,COc1cn[c]c(-c2ccccc2)c1 + [H],107.3
mercapto,COc1cncc(S)c1,COc1cn[c]c(S)c1 + [H],107.9
bromo,COc1cncc(Br)c1,COc1cn[c]c(Br)c1 + [H],109.4
methoxycarbonyl,COC(=O)c1cncc(OC)c1,COC(=O)c1[c]ncc(OC)c1 + [H],109.5
carboxy,COc1cncc(C(=O)O)c1,COc1cn[c]c(C(=O)O)c1 + [H],109.6

### Deprotonation enthalpy

substituent,molecule,product,deprotonation enthalpy (kcal/mol)
nitro,CSc1c[nH]c2cc([N+](=O)[O-])ccc12,CSc1c[n-]c2cc([N+](=O)[O-])ccc12,329.0
methoxycarbonyl,COC(=O)c1ccc2c(SC)c[nH]c2c1,COC(=O)c1ccc2c(SC)c[n-]c2c1,336.1
chloro,CSc1c[nH]c2cc(Cl)ccc12,CSc1c[n-]c2cc(Cl)ccc12,337.3
hydroxymethyl,CSc1c[nH]c2cc(CO)ccc12,CSc1c[n-]c2cc(CO)ccc12,338.7
fluoro,CSc1c[nH]c2cc(F)ccc12,CSc1c[n-]c2cc(F)ccc12,339.4
hydroxy,CSc1c[nH]c2cc(O)ccc12,CSc1c[n-]c2cc(O)ccc12,342.7
ethyl,CCc1ccc2c(SC)c[nH]c2c1,CCc1ccc2c(SC)c[n-]c2c1,343.2
methyl,CSc1c[nH]c2cc(C)ccc12,CSc1c[n-]c2cc(C)ccc12,343.6

### Proton affinity

substituent,molecule,product,proton affinity (kcal/mol)
nitrosooxy,O=NOCC(O)CS,O=NOCC([OH2+])CS,188.0
trifluoromethyl,OC(CS)CC(F)(F)F,[OH2+]C(CS)CC(F)(F)F,188.2
fluoro,OC(CF)CS,[OH2+]C(CF)CS,188.9
ethyl,CCCC(O)CS,CCCC([OH2+])CS,195.4
hydroxy,OCC(O)CS,OCC([OH2+])CS,196.1
tert-butyl,CC(C)(C)CC(O)CS,CC(C)(C)CC([OH2+])CS,197.7
phenyl,OC(CS)Cc1ccccc1,[OH2+]C(CS)Cc1ccccc1,199.8
methoxy,COCC(O)CS,COCC([OH2+])CS,200.1